Vibrations, calculated (gas phase, harmonic)

C=C(C)CC(=O)OC(=O)CCCO, C9H14O4

Frequencies (harmonic, cm-1): 22, 42, 55, 64, 81, 86, 115, 167, 181, 196, 249, 276, 285, 313, 380, 396, 417, 492, 507, 552, 562, 679, 681, 732, 796, 824, 858, 875, 909, 932, 960, 1000, 1034, 1052, 1065, 1071, 1095, 1105, 1126, 1159, 1196, 1239, 1248, 1303, 1323, 1337, 1353, 1396, 1412, 1421, 1434, 1450, 1461, 1468, 1490, 1493, 1501, 1522, 1708, 1810, 1853, 3029, 3034, 3051, 3053, 3076, 3087, 3090, 3095, 3112, 3132, 3137, 3144, 3236, 3846
Zero-point energy: 585.8 kJ/mol
Entropy at 298.15 K (vibrations below 60 cm^-1 counted as 60): 515.7 J/(mol K)
Rotational constants (GHz): 1.424, 0.399, 0.356

OC[C@H]1CCC[C@H](Cl)N1, C6H12ClNO

Frequencies (harmonic, cm-1): 90, 122, 152, 218, 248, 304, 340, 359, 399, 472, 493, 521, 558, 712, 773, 830, 877, 880, 933, 973, 996, 1064, 1077, 1101, 1114, 1130, 1164, 1210, 1224, 1248, 1283, 1296, 1325, 1371, 1374, 1384, 1392, 1404, 1417, 1439, 1477, 1488, 1502, 1505, 1511, 2950, 3028, 3032, 3041, 3050, 3084, 3099, 3109, 3116, 3141, 3556, 3837
Zero-point energy: 483.2 kJ/mol
Entropy at 298.15 K (vibrations below 60 cm^-1 counted as 60): 389.6 J/(mol K)
Rotational constants (GHz): 1.897, 1.028, 0.781

OC[C@H]1CCC[C@@H](Cl)N1, C6H12ClNO

Frequencies (harmonic, cm-1): 87, 121, 163, 213, 262, 306, 343, 351, 427, 473, 485, 542, 660, 789, 821, 847, 884, 909, 919, 980, 1002, 1008, 1071, 1112, 1133, 1148, 1163, 1187, 1233, 1249, 1288, 1297, 1322, 1347, 1368, 1373, 1380, 1391, 1424, 1444, 1481, 1493, 1494, 1504, 1521, 2944, 2988, 3002, 3024, 3050, 3057, 3089, 3095, 3102, 3115, 3498, 3773
Zero-point energy: 483.0 kJ/mol
Entropy at 298.15 K (vibrations below 60 cm^-1 counted as 60): 387.9 J/(mol K)
Rotational constants (GHz): 2.044, 0.923, 0.708

O/N=C/NCc1oc(O)cc1OC(F)(F)F, C7H7F3N2O4

Frequencies (harmonic, cm-1): 18, 27, 43, 56, 79, 98, 152, 174, 176, 227, 234, 266, 305, 323, 367, 388, 394, 433, 451, 509, 542, 555, 622, 641, 649, 672, 682, 728, 767, 784, 860, 926, 954, 956, 976, 1019, 1066, 1124, 1164, 1217, 1220, 1228, 1250, 1260, 1282, 1292, 1312, 1362, 1393, 1444, 1465, 1502, 1519, 1692, 1712, 1725, 3012, 3112, 3154, 3297, 3615, 3832, 3858
Zero-point energy: 407.7 kJ/mol
Entropy at 298.15 K (vibrations below 60 cm^-1 counted as 60): 529.9 J/(mol K)
Rotational constants (GHz): 0.594, 0.319, 0.219